**Calculated proton affinities of O=c1cc(O)[nH]c(=O)[nH]1 (gas phase, 298.15 K, from a machine-learned potential, ±0.02 eV)**

ion formed: atom | proton affinity (eV)
- O=c1cc([OH2+])[nH]c(=O)[nH]1: O | 6.449